Bond dissociation enthalpies of CN(C=CN)CBr (calculated, gas phase, 298.15 K, machine-learned potential, ±0.019 eV)

bond  radicals formed                        bond dissociation enthalpy (eV)
C-H   CN([C]=CN)CBr + [H] (hydrogen atom)    4.689
C-H   CN(C=[C]N)CBr + [H] (hydrogen atom)    4.597
C-N   [CH]=CN(C)CBr + [NH2] (amino radical)  4.388
C-N   C[N]CBr + [CH]=CN                      4.310
C-H   CN([CH]Br)C=CN + [H] (hydrogen atom)   4.166
C-H   [CH2]N(C=CN)CBr + [H] (hydrogen atom)  4.095
N-H   CN(C=C[NH])CBr + [H] (hydrogen atom)   3.533
C-Br  [CH2]N(C)C=CN + [Br] (bromine atom)    2.995
C-N   C[N]C=CN + [CH2]Br                     2.777
C-N   [CH3] (methyl radical) + NC=C[N]CBr    2.639